**Molecules heated until they break, 1.5 ps at each temperature, calculated**

| SMILES | first breaks at (K) | bonds broken | pieces |
| --- | --- | --- | --- |
| O=CC12CC(c3ccc4c(c3)C3(C56CC(C=O)(C5)C6)c5ccccc5C4c4ccccc43)(C1)C2 | 3200 | 5 C–C | C28H21O and C4H5O |
| CO/N=N/NC(=O)C12CC3CC(C1)CC(C(=O)N/N=N/OC)(C3)C2 | 3200 | 2 C–C, 3 C–H, 2 N–N and 2 N–O | C11H15NO, 2 CH2O, CHNO, 2 N2 and 2 H |
| COSC12CC(F)(C1)C2 | 4000 | 3 C–C and C–O | C3H4OS, C2H2F and CH3 |
| CC(C)(PC(F)(F)F)c1c(SSSS)c(C(=O)N[SiH2]NCl)c([SiH2]c2ccc(SC=O)cc2)c2cc(OOc3ccc(NNO)cc3)c(N=[N+]=[N-])c([SiH3])c12 | 1000 | O–O | C22H23ClF3N5O3PS5Si3 and C6H7N2O2 |
| O=C[PH]1=N[PH](C=O)=NP(C=O)(C=O)=N1 | 3200 | C–H, 2 C–P, N=P and 2 P–H | C2H3N3O2P3, CHO, CO and H2 (hydrogen) |
| FC(F)(/N=N/C1CC1)NCl | 3200 | 2 C–C | C2H2ClF2N3 and C2H4 |
| CC(C)(S)OC(=O)N=NC12CC3CC([SiH3])(C1)CC(C14CC(C(F)F)(C1)C4)(C3)C2 | 1800 | 2 C–N | C16H23F2Si, C4H7O2S and N2 |
| C=COC(F)(F)[Si]1(C(N)=O)O[Si](C#CN)(C(F)(F)C(=O)OC(F)(F)C=O)O[Si](ONNOC)(C(F)(F)NC(F)(F)NO)O1 | 1000 | N–H and N–O | C12H11F10N4O10Si3, CH4N2O and H |
| [SiH3]C1COCCOC(C2CCCCC2)CO1 | 4000 | C–C, C–H, 3 C–O and Si–H | C8H14O, CH3OSi, C2H4, CH2O and H |
| COOC(=O)C(C)(C)C12CC(S(=O)(=O)S[SiH2]C(F)(F)F)(C1)C2 | 2500 | O–O | C10H14F3O4S2Si and CH3O |
| O=C(P)NC(=O)[SiH](NN/C=C/[SiH2]C1CCCCC1)C(=O)Oc1ccc([N+](=O)[O-])cc1 | 2500 | C–N, C–P and 2 C–Si | C15H22N3O4Si2, CHNO, H2P and CO (carbon monoxide) |
| C=Cc1cscc1C(F)(F)Cl | none up to 4000 | none | C7H5ClF2S |
| NC12CC(N)(C1)C2 | 3200 | 2 C–C, 2 C–H and C–N | C5H8N and H2N |
| O=C(O/N=N/Cl)[SiH2][Si]([SiH2]C(=O)O/N=N/Cl)([SiH2]C(=O)O/N=N/Cl)[SiH2]C(=O)O/N=N/Cl | 1000 | 2 Cl–N and 2 N–O | C4H8Cl2N4O8Si5, 2 N2 (nitrogen) and 2 Cl |
| [N-]=[N+]=NC#CC12CC(OC(=O)O)(C1)C2 | 2500 | 2 C–C and N=N | C8H7NO3 and N2 (nitrogen) |
| NBSSCc1cc2ccc3c(CSSBN)cc(CSSBN)c4ccc(c1CSSBN)c2c34 | 2500 | C–S | C20H23B3N3S6 and BH3NS2 |
| OSSC1CC12CC2SSO | 4000 | 2 C–C, C–S, O–S and S–S | C5H6S, HSO, S2 and HO |
| CC(C)(C)c1cc2c(BSc3ccc(C4CC4)cc3)c([SiH2]c3ccccc3)ccc2cc1Br | 3200 | C–C, C–H and C–S | C20H21BBrSSi, C9H8 and H |
| ON=NC1CCCC(N=NO)C1 | 1800 | C–N and N–O | C6H11N2O, HO and N2 (nitrogen) |
| O=C(O)OC(=O)[SiH](BNO)C(F)(F)OSSS | 1800 | C–O and C–Si | C2H6BF2NO5S3Si and CO |

SMILES	first breaks at (K)	bonds broken	pieces
C(#C[SiH]1O[SiH](C#CO/C=C/C2CC2)O[Si](C#CO/C=C/C2CC2)(C#CO/C=C/C2CC2)O1)O/C=C/C1CC1	3200	C–C, C–H and C–O	C23H23O7Si3 and C5H7
O=[N+]([O-])C12C3C4C1(S)C1C2C3(CSSO)C41c1ccc(-c2ccc(P)cc2)cc1	3200	3 C–C and C–S	C21H17NO2PS and HS2O
NOC(=O)c1ccc2c(c1)C1(C(=O)ON)c3ccccc3C2c2ccccc21	3200	C~C, C–C and N–O	C21H14NO2, H2N and CO2 (carbon dioxide)
COC12CC3CC(OC)(C1)CC(OC)(C3)C2	3200	C–C and 2 C–O	C11H16O2, CH3O and CH3
NSNNNNC12CC(C(F)(F)C34CC(C3)C4)(C1)C2	2500	C–C and 2 N–N	C11H14F2N, H3N2S and H2N2
O=C(O)[Si]1(C(=O)O)O[SiH2]O[Si](C(=O)O)(C(=O)O)O1	2500	C=O, C–Si and O–H	C3H6O10Si3 and CO (carbon monoxide)
BOC(=O)P1(C(F)(F)/C=C/BC(C)(C)C)=N[PH](SSF)=N[PH](C#CC(C)(C)C)=N1	1800	P–S	C14H25B2F2N3O2P3 and S2F
N#C[Si]1(C(=O)BSC(F)(F)F)O[SiH]([SiH3])O[SiH](CC(=O)BO)O1	2500	C–C	C4H8BF3NO4SSi4 and CH2BO2
CC(C)(C)c1ccc(SN(Sc2ccc(C(C)(C)C)cc2)Sc2ccc(C(C)(C)C)cc2)cc1	2500	2 N–S	C10H13NS and 2 C10H13S
Pc1ccc(C(NNNNSC2CCCCC2)SS[SiH2]SCl)cc1	1000	Cl–S, C–S and S–Si	C13H22N4PS and SiH2S3Cl
CC(C)(C)NC(=O)NNNC(=O)NC(C)(C)C	4000	C–C, C–H, 3 C–N and N–N	C4H8, C3H7N, CH3, 2 CHNO, H2N2 and H
O=COC(=O)OC(=O)C(=O)c1ccc(C(=O)C(=O)OC(=O)OC=O)c(C(=O)C(=O)OC(=O)OC=O)c1	2500	C–C, C–H and 2 C–O	C16H5O15, CO2 (carbon dioxide), CO (carbon monoxide) and H

| SMILES | first breaks at (K) | bonds broken | pieces |
| --- | --- | --- | --- |
| BrC1CC12CC2C12CC3CC(CC(C3)C1)C2 | 3200 | Br–C and C–C | C15H21 and Br |
| COOC(=O)[SiH]1O[SiH2]O[SiH](C(=O)OOC)O1 | 1800 | C–Si and O–O | C3H7O8Si3 and CH3O |
| C[SiH2]C(C)(C)C1CC(C(C)(C)[SiH2]C)CC(C(C)(C)[SiH2]C)C1 | 3200 | 3 C–C and C–H | C10H20Si, C4H11Si, C4H10Si and H |
| CSOc1ccsc1[SiH2]CS | 3200 | O–S | C5H7OS2Si and CH3S |
| BrSC1CCC1SBr | 3200 | 2 C–C | 2 C2H3BrS |
| [SiH3]C12c3ccccc3C([SiH3])(c3ccccc31)c1ccccc12 | none up to 4000 | none | C20H18Si2 |
| O=C(OF)C12C3C4C1C1(C(=O)OF)C4C3(C(=O)OF)C21 | 1800 | 2 C–C, C–H and 2 F–O | C9H4FO2, 2 CO2, HF (hydrogen fluoride) and F |
| O=C(F)C12CC(C34CC(S)(C3)C4)(C1)C2 | 4000 | 6 C–C and C–S | C4H4FO, C4H4, C3H4 and HS |
| C=Cc1ccc(C=Cc2ccccc2BBr)cc1 | none up to 4000 | none | C16H14BBr |
| FSC1CCCC(SF)C1 | 4000 | C–H and F–S | C6H9FS2 and HF |
| O=C(F)SB[SiH2]BSC(=O)F | 2500 | B–S and C–F | CH4B2F2OSSi and COS (carbonyl sulfide) |
| O=C(C=C[SiH](C=CC(=O)ONO)[SiH](C=CC(=O)ONO)C=CC(=O)ONO)ONO | 2500 | C–C and N–O | C11H16N3O9Si2, H2NO and CO2 |
| FSSCB1N(CSSF)BN(CSSF)B(CSSF)N1CSSF | 3200 | B–N, C–H and 2 C–S | C5H11B3F3N3S6 and 2 S2F |
| C=CC(NOOC=O)(C(=O)ONNCl)C(F)(F)F | 1000 | C–C, N–H, N–O and O–O | C4H4F3NO, CH2O2, HN2Cl and CO2 |
| C=CC(F)(F)[SiH2]PB1NBNBN1C=CCl | 4000 | B–H, B–N, B–P, C–C, C–Cl, P–Si and Si–H | C3H7B3F2N3Si, C2H3, H2P and Cl |
| O=C(NNO)C1CCCC(C(=O)NNO)C1 | 3200 | C–C, C–N, 2 N–H and N–O | C7H13N2O2, H2O (water), CO, N2 and H |
| ONOC(F)(F)C(C(F)(F)ONO)C(F)(F)ONO | 3200 | 2 C–C, C–F, 4 N–O and O–H | C2H2FNO, 2 CF2O, H2NO, HNO, HF (hydrogen fluoride) and HO |
| C(=CC12CC(C=CC34CC5CC(CC(C5)C3)C4)(C1)C2)C12CC3CC(CC(C3)C1)C2 | 4000 | 5 C–C and 3 C–H | C15H20, C14H18 and 2 H |
| COSC1CCCC(N=NC#N)C1 | 2500 | C–H and 2 C–N | C7H12OS, CHN and N2 |
| NC(=O)C(F)(F)Nc1sc(NC(F)(F)C(N)=O)c(NC(F)(F)C(N)=O)c1NC(F)(F)C(N)=O | 4000 | 3 C–C, C–F, 5 C–N and 2 N–H | C7H5F4N3OS, CHF2N, CHNO, 2 H2N, CFN and 3 other small pieces |

| SMILES | first breaks at (K) | bonds broken | pieces |
| --- | --- | --- | --- |
| O=[N+]([O-])[PH]1=N[PH2]=N[PH]([N+](=O)[O-])=N1 | 2500 | N–O and 2 N–P | P3H4N3O, NO2 and NO |
| CC(C)(Cl)OC(=O)C(C(=O)OC(C)(C)Cl)C(=O)OC(C)(C)Cl | 2500 | C–Cl and C–H | C13H18Cl2O6 and HCl (hydrogen chloride) |
| O=[N+]([O-])C(F)(F)NNc1cscc1C=CC(F)(F)F | 4000 | 2 C~C, C~S, C–N and N–N | C5H3F3, CHF2N, NO2, CHN and CHS |
| CC(C)(F)OC(=O)Bc1cc(OOc2ccc(C(F)(F)F)cc2)c2ccc3cccc4ccc1c2c43 | 1000 | O–O | C20H15BFO3 and C7H4F3O |